**Geometry, calculated (gas phase, Å, at the energy minimum)**

30
C9H14N4O2S
C 0.3339 -1.1678 -0.9110
H -2.3501 3.0622 0.2981
H -0.1482 -5.7561 0.5842
N 1.4515 -4.3710 -1.8718
C 0.4700 1.3687 0.5137
C -1.4149 3.4811 -0.1045
O 0.8629 -2.1543 -1.7448
H -1.6494 4.4411 -0.5621
C -0.4229 3.6567 1.0331
C 0.7499 -0.0182 1.0707
H 1.3904 1.7721 0.0849
O 1.2616 -0.9101 0.0904
C -0.0389 2.2993 1.6119
H -1.4592 2.5433 -1.9204
H -1.4681 0.8128 -0.2070
C 0.7914 -3.4070 -1.2637
C 0.2622 -5.0728 -0.1381
C -0.5585 1.2953 -0.6063
H -0.1665 -0.4392 1.5051
N 0.0438 -3.7717 -0.1934
H -0.9160 1.8479 2.0881
S 0.0453 0.2699 -1.9812
H 0.7222 2.4098 2.3864
H -0.6117 -1.4934 -0.4684
N 1.0876 -5.4430 -1.1220
H 0.4670 4.1573 0.6479
H 1.5072 0.0288 1.8500
H -0.8567 4.2921 1.8061
N -0.8315 2.6184 -1.1297
H 1.4459 -6.3523 -1.3462

Structure: c1nc(O[C@H]2OC[C@@H]3CCCN[C@H]3S2)n[nH]1

29
C12H10N4O2S
C -1.1237 -1.1143 3.4204
C 0.8039 -1.5905 2.3797
N 1.1934 -0.7438 -1.8084
H -2.2088 2.2848 -2.0033
C -0.4174 0.0562 3.3559
H -0.7171 1.0138 3.7424
H -2.0873 -1.3304 3.8440
N -0.3736 -2.0997 2.8259
C -1.6247 -0.3523 -4.0902
C 0.8073 -0.2516 2.6989
C -0.5770 0.9032 -1.8236
C -0.4879 -0.8587 -3.5122
H -0.6475 -3.0609 2.7434
H 2.5754 -0.4956 -0.3088
C 0.9958 1.0023 -0.1902
N 1.5098 1.6573 0.9376
S 2.0717 0.8420 2.2721
C -1.7436 1.4107 -2.4354
H -2.0428 -0.8252 -4.9670
H 0.9321 2.4440 1.2078
H -3.1484 1.1768 -4.0159
C 0.0547 -0.2369 -2.3673
H 1.5503 -2.1886 1.8898
C -2.2548 0.7898 -3.5475
O 3.1862 0.0596 1.8534
H 0.0189 -1.7270 -3.9079
C 1.6602 -0.1319 -0.7536
O 2.1849 1.8547 3.2650
N -0.0902 1.5122 -0.7047

Structure: O=S(=O)(Nc1cnc2ccccc2n1)c1cc[nH]c1

15
C6H7FO
C 0.4614 -1.3264 -0.1766
H -0.0778 1.9013 -1.0940
H -0.1464 0.9699 1.8235
H 1.6366 0.1387 -1.0717
O 1.3529 -3.5139 -0.0315
C -0.2110 1.0793 -0.4062
C 0.6876 -0.0710 -0.5876
H -0.4563 -1.6360 0.3063
C 1.4796 -2.3602 -0.3778
C -1.6181 0.9232 0.1452
H -1.9749 -0.0665 0.3854
C -0.5610 1.5170 0.9899
H -2.3539 1.6054 -0.2509
F -0.6212 2.8572 1.2271
H 2.4025 -2.0179 -0.8811

Structure: O=C/C=C/[C@H]1C[C@@H]1F

15
C6H7FO
F -0.9944 -2.2061 1.1702
C -0.4048 -0.3569 -0.3343
C -1.1845 -1.6072 -0.0439
H 0.9421 -0.6359 1.3376
H 0.8168 -2.1910 -0.6661
O -0.2473 2.5589 -0.8543
C 0.5363 0.1228 0.6784
H 0.9330 3.5224 0.4477
C 0.5064 2.5665 0.0983
H -2.2139 -1.6668 -0.3613
H 1.6395 1.5964 1.6685
H -0.8913 0.3920 -0.9363
H -0.2977 -1.7936 -2.0635
C -0.0765 -1.6934 -1.0129
C 0.9361 1.3922 0.8719

Structure: O=C/C=C\[C@H]1C[C@H]1F

15
C6H7FO
F -0.1070 -2.4769 1.6221
H 0.3787 1.4716 0.9645
H 2.3001 -0.2652 0.9762
C 1.5810 -1.0109 0.6721
H -0.2422 -1.1419 -0.5927
C 0.2104 -0.5386 0.1766
H -2.0152 1.7370 -2.5388
H 0.2421 -0.6412 2.4149
C -0.0649 0.8983 0.1555
C -1.4713 1.0026 -1.9206
O -1.4711 -0.1685 -2.2395
H 1.9790 -1.8810 0.1745
C -0.7942 1.5776 -0.7470
C 0.3816 -1.2098 1.5072
H -0.9070 2.6469 -0.6249

Structure: O=C/C=C\[C@H]1C[C@@H]1F

22
C8H8F3NO2
C -0.9128 1.5562 1.4703
H 0.9310 -3.4350 -0.2175
O -0.9012 2.5204 2.1862
O -2.3460 -1.4367 0.4410
F 0.9166 1.8804 -1.7084
H 1.0985 1.1906 0.8128
C -0.3230 -0.1869 -0.1359
N -1.8529 0.5469 1.4905
H 2.7724 -1.7371 -0.4999
C 0.0980 2.2432 -0.7117
C -1.6305 -0.4826 0.5885
C 0.0992 1.1977 0.3801
C 0.6918 -2.5017 -0.7019
H -2.6454 0.5632 2.1125
C 1.7905 -1.4884 -0.8703
H -0.0590 -2.5706 -1.4740
C 0.6970 -1.2612 0.1362
H -0.5393 -0.1656 -1.2049
F 0.4981 3.4307 -0.2757
F -1.1255 2.3888 -1.2391
H 0.9628 -1.3785 1.1797
H 1.7797 -0.8738 -1.7585

Structure: O=C1NC(=O)[C@H](C2CC2)[C@H]1C(F)(F)F